**Calculated isomers of C7H9F3N6O (isolated molecules, 298.15 K, ±1.1 kJ/mol)**

{"isomer": "Cc1c(N)nnnc1/C=N/OCNC(F)(F)F", "relative_enthalpy_kj_per_mol": 0.0}
{"isomer": "Cc1c(N)nnnc1/C=N\\OCNC(F)(F)F", "relative_enthalpy_kj_per_mol": 2.8}